## Acidities, computed (isolated molecules, 298.15 K, from a machine-learned potential, ±0.4 kcal/mol)

### O=C(CCO)NCF

| ion formed | atom | deprotonation enthalpy (kcal/mol) |
| --- | --- | --- |
| O=C(CCO)[N-]CF | N | 344.0 |
| O=C([CH-]CO)NCF | C | 361.0 |

### O=C(CCO)NCO

| ion formed | atom | deprotonation enthalpy (kcal/mol) |
| --- | --- | --- |
| O=C(CCO)[N-]CO | N | 343.4 |
| O=C(CCO)NC[O-] | O | 348.1 |
| O=C([CH-]CO)NCO | C | 359.2 |

### O=C(CCO)NCS

| ion formed | atom | deprotonation enthalpy (kcal/mol) |
| --- | --- | --- |
| O=C(CCO)NC[S-] | S | 339.0 |
| O=C(CCO)[N-]CS | N | 342.8 |
| O=C([CH-]CO)NCS | C | 361.1 |

### O=C(CCl)NCBr

| ion formed | atom | deprotonation enthalpy (kcal/mol) |
| --- | --- | --- |
| O=C([CH-]Cl)NCBr | C | 353.0 |

### O=C(CCl)NCCO

| ion formed | atom | deprotonation enthalpy (kcal/mol) |
| --- | --- | --- |
| O=C(CCl)[N-]CCO | N | 345.8 |
| O=C([CH-]Cl)NCCO | C | 357.2 |
| O=C(CCl)NCC[O-] | O | 360.6 |

### O=C(CCl)NCF

| ion formed | atom | deprotonation enthalpy (kcal/mol) |
| --- | --- | --- |
| O=C(CCl)[N-]CF | N | 348.3 |
| O=C([CH-]Cl)NCF | C | 359.0 |

### O=C(CCl)NCO

| ion formed | atom | deprotonation enthalpy (kcal/mol) |
| --- | --- | --- |
| O=C(CCl)[N-]CO | N | 347.7 |
| O=C([CH-]Cl)NCO | C | 359.1 |
| O=C(CCl)NC[O-] | O | 359.1 |

### O=C(CCl)NCS

| ion formed | atom | deprotonation enthalpy (kcal/mol) |
| --- | --- | --- |
| O=C(CCl)NC[S-] | S | 341.4 |
| O=C(CCl)[N-]CS | N | 346.2 |
| O=C([CH-]Cl)NCS | C | 359.5 |